Conformers of N#Cc1ccc([C@H](NC(F)(F)F)C(=O)O)cc1, calculated (isolated molecules, atoms numbered as in the SMILES, hydrogens last, from a machine-learned potential, ±0.4 kJ/mol):

| conformer | shape | relative energy (kJ/mol) |
| --- | --- | --- |
| 1 | C5-C6-C7-N8 -112°; C6-C7-N8-C9 151°; C7-N8-C9-F10 -68°; C6-C7-C13-O14 95°; C7-C13-O15-H22 177° | 0.00 |
| 2 | C5-C6-C7-N8 -119°; C6-C7-N8-C9 55°; C7-N8-C9-F10 50°; C6-C7-C13-O14 98°; C7-C13-O15-H22 176° | 0.98 |
| 3 | C5-C6-C7-N8 45°; C6-C7-N8-C9 162°; C7-N8-C9-F10 -179°; C6-C7-C13-O14 -96°; C7-C13-O15-H22 -177° | 9.11 |
| 4 | C5-C6-C7-N8 -131°; C6-C7-N8-C9 69°; C7-N8-C9-F10 -62°; C6-C7-C13-O14 -91°; C7-C13-O15-H22 -178° | 9.21 |